Acidities, computed (gas phase, 298.15 K, ±0.02 eV)

CS(=O)(=O)c1cccnc1C(N)=O:

ion formed	atom	deprotonation enthalpy (eV)
CS(=O)(=O)c1cccnc1C([NH-])=O	N	15.167
[CH2-]S(=O)(=O)c1cccnc1C(N)=O	C	15.392

CN(C)CN(Cc1ccnnc1)C1CCCN1:

ion formed	atom	deprotonation enthalpy (eV)
CN(C)CN(Cc1ccnnc1)C1CCC[N-]1	N	16.227

COC(=O)CC=NCC(C)=O:

ion formed	atom	deprotonation enthalpy (eV)
COC(=O)[CH-]C=NCC(C)=O	C	14.780
COC(=O)CC=N[CH-]C(C)=O	C	15.147
[CH2-]C(=O)CN=CCC(=O)OC	C	15.626